Enthalpies of homolysis of CN(C)CC(N)N=O (calculated, gas phase, 298.15 K, some bonds left out, from a machine-learned potential, ±0.5 kcal/mol)

bond  radicals formed          enthalpy of homolysis (kcal/mol)
C-H   CN(C)[CH]C(N)N=O + [H]   92.7
C-H   [CH2]N(C)CC(N)N=O + [H]  92.5
C-N   [CH3] + C[N]CC(N)N=O     77.3
C-H   CN(C)C[C](N)N=O + [H]    63.9
C-N   CN(C)C[CH]N=O + [NH2]    61.1
C-C   [CH2]N(C)C + N[CH]N=O    50.4
C-N   CN(C)C[CH]N + [N]=O      35.0